Heats of reaction, computed (gas phase, 298.15 K, from a machine-learned potential, ±0.03 eV):

reaction,type,ΔH (eV),Gibbs energy of reaction (eV),log10 K
OCc1cc(Cl)cc(C2CC2)n1 + hydrogen ([H][H]) ⇌ CC(C)c1cc(Cl)cc(CO)n1,opening of the three-membered ring with hydrogen,-1.546,-1.205,20.4
OCc1cc(Cl)cc(C2CC2)n1 ⇌ O=Cc1cc(Cl)cc(C2CC2)n1 + hydrogen ([H][H]),loss of hydrogen from the alcohol,0.772,0.399,-6.7
OCc1cc(Cl)cc(C2CC2)n1 + chlorine (ClCl) ⇌ OCc1cc(Cl)cc(C2(Cl)CC2)n1 + hydrogen chloride (Cl),chlorination of a saturated carbon,-1.196,-1.152,19.5
OCc1cc(Cl)cc(C2CC2)n1 + chlorine (ClCl) ⇌ OCc1nc(C2CC2)cc(Cl)c1Cl + hydrogen chloride (Cl),chlorination of the aromatic ring,-1.170,-1.132,19.1
OCc1cc(Cl)cc(C2CC2)n1 + chlorine (ClCl) ⇌ OCc1cc(Cl)c(Cl)c(C2CC2)n1 + hydrogen chloride (Cl),chlorination of the aromatic ring,-1.114,-1.085,18.3
OCc1cc(Cl)cc(C2CC2)n1 + nitric acid (O[N+](=O)[O-]) ⇌ O=[N+]([O-])c1c(Cl)cc(CO)nc1C1CC1 + water (O),nitration of the aromatic ring with nitric acid,-0.911,-0.859,14.5
OCc1cc(Cl)cc(C2CC2)n1 + hydrogen ([H][H]) ⇌ CCCc1cc(Cl)cc(CO)n1,opening of the three-membered ring with hydrogen,-1.489,-1.152,19.5
Oc1cc(Br)cc(C(F)(F)F)n1 + hydrogen chloride (Cl) ⇌ Oc1cc(Cl)cc(C(F)(F)F)n1 + hydrogen bromide (Br),exchange of bromine for chlorine,0.040,0.039,-0.7
Oc1cc(Br)cc(C(F)(F)F)n1 + chlorine (ClCl) ⇌ Oc1cc(Br)c(Cl)c(C(F)(F)F)n1 + hydrogen chloride (Cl),chlorination of the aromatic ring,-0.997,-0.963,16.3
Oc1cc(Br)cc(C(F)(F)F)n1 + chlorine (ClCl) ⇌ Oc1nc(C(F)(F)F)cc(Br)c1Cl + hydrogen chloride (Cl),chlorination of the aromatic ring,-1.071,-1.044,17.7
Oc1cc(Br)cc(C(F)(F)F)n1 + nitric acid (O[N+](=O)[O-]) ⇌ O=[N+]([O-])c1c(Br)cc(O)nc1C(F)(F)F + water (O),nitration of the aromatic ring with nitric acid,-0.741,-0.674,11.4
Oc1cc(Br)cc(C(F)(F)F)n1 + nitric acid (O[N+](=O)[O-]) ⇌ O=[N+]([O-])c1c(Br)cc(C(F)(F)F)nc1O + water (O),nitration of the aromatic ring with nitric acid,-0.786,-0.739,12.5
Oc1cc(O)nc(O)c1 + chlorine (ClCl) ⇌ Oc1cc(O)c(Cl)c(O)n1 + hydrogen chloride (Cl),chlorination of the aromatic ring,-1.202,-1.174,19.8
Oc1cc(O)nc(O)c1 + nitric acid (O[N+](=O)[O-]) ⇌ O=[N+]([O-])c1c(O)cc(O)nc1O + water (O),nitration of the aromatic ring with nitric acid,-1.426,-1.319,22.3
Brc1cnc(C2CC2)cn1 + chlorine (ClCl) ⇌ Clc1nc(C2CC2)cnc1Br + hydrogen chloride (Cl),chlorination of the aromatic ring,-1.316,-1.285,21.7
Brc1cnc(C2CC2)cn1 + nitric acid (O[N+](=O)[O-]) ⇌ O=[N+]([O-])c1nc(Br)cnc1C1CC1 + water (O),nitration of the aromatic ring with nitric acid,-1.110,-1.055,17.8
Brc1cnc(C2CC2)cn1 + hydrogen ([H][H]) ⇌ CCCc1cnc(Br)cn1,opening of the three-membered ring with hydrogen,-1.572,-1.238,20.9
Brc1cnc(C2CC2)cn1 + chlorine (ClCl) ⇌ ClC1CC1c1cnc(Br)cn1 + hydrogen chloride (Cl),chlorination of a saturated carbon,-1.285,-1.261,21.3
Brc1cnc(C2CC2)cn1 + chlorine (ClCl) ⇌ Clc1nc(Br)cnc1C1CC1 + hydrogen chloride (Cl),chlorination of the aromatic ring,-1.346,-1.324,22.4
Brc1cnc(C2CC2)cn1 + hydrogen chloride (Cl) ⇌ Clc1cnc(C2CC2)cn1 + hydrogen bromide (Br),exchange of bromine for chlorine,-0.055,-0.056,0.9
Brc1cnc(C2CC2)cn1 + nitric acid (O[N+](=O)[O-]) ⇌ O=[N+]([O-])c1nc(C2CC2)cnc1Br + water (O),nitration of the aromatic ring with nitric acid,-1.054,-1.001,16.9
Brc1cnc(C2CC2)cn1 + chlorine (ClCl) ⇌ ClC1(c2cnc(Br)cn2)CC1 + hydrogen chloride (Cl),chlorination of a saturated carbon,-1.264,-1.230,20.8